Bond strengths of FC(F)(F)OC=CCS (calculated, isolated molecules, 298.15 K, machine-learned potential, ±0.02 eV)

bond	radicals formed	bond dissociation enthalpy (eV)
C-F	fluorine atom ([F]) + F[C](F)OC=CCS	5.544
C-O	F[C](F)F + [O]C=CCS	3.338
C-O	[O]C(F)(F)F + [CH]=CCS	4.754
C-C	[CH]=COC(F)(F)F + [CH2]S	4.256
C-S	[CH2]C=COC(F)(F)F + sulfanyl radical ([SH])	2.576
C-H	FC(F)(F)O[C]=CCS + hydrogen atom ([H])	4.887
C-H	FC(F)(F)OC=[C]CS + hydrogen atom ([H])	4.833
C-H	FC(F)(F)OC=C[CH]S + hydrogen atom ([H])	3.591
S-H	FC(F)(F)OC=CC[S] + hydrogen atom ([H])	3.807